Reaction energies, computed (isolated molecules, 298.15 K, ±2 to 5 kJ/mol)

reaction	reaction enthalpy (kJ/mol)
Cc1ccc(C#N)[nH]1 + FC(F)F (fluoroform) = N#Cc1ccc(C(F)(F)F)[nH]1 + C (methane)	-6
N#Cc1cc(Cl)c(C(F)(F)F)[nH]1 + Cl (hydrogen chloride) = N#Cc1ccc(C(F)(F)F)[nH]1 + ClCl (chlorine)	102
N#Cc1[nH]c(C(F)(F)F)cc1[N+](=O)[O-] + O (water) = N#Cc1ccc(C(F)(F)F)[nH]1 + O[N+](=O)[O-] (nitric acid)	96
N#Cc1[nH]c(C(F)(F)F)cc1Cl + Cl (hydrogen chloride) = N#Cc1ccc(C(F)(F)F)[nH]1 + ClCl (chlorine)	104
CCOC(=O)c1cccc(S(C)(=O)=O)c1 + FC(F)F (fluoroform) = CS(=O)(=O)c1cccc(C(=O)OCC(F)(F)F)c1 + C (methane)	-14
CS(=O)(=O)c1cc(C(=O)OCC(F)(F)F)ccc1[N+](=O)[O-] + O (water) = CS(=O)(=O)c1cccc(C(=O)OCC(F)(F)F)c1 + O[N+](=O)[O-] (nitric acid)	90
O=C(OCC(F)(F)F)c1cccc(S(=O)(=O)CCl)c1 + Cl (hydrogen chloride) = CS(=O)(=O)c1cccc(C(=O)OCC(F)(F)F)c1 + ClCl (chlorine)	97
CS(=O)(=O)c1cc(C(=O)OCC(F)(F)F)ccc1Cl + Cl (hydrogen chloride) = CS(=O)(=O)c1cccc(C(=O)OCC(F)(F)F)c1 + ClCl (chlorine)	106
CCCCl + CCc1nnsn1 = CC(CCl)Cc1nnsn1 + C (methane)	-18
CC(CO)Cc1nnsn1 + Cl (hydrogen chloride) = CC(CCl)Cc1nnsn1 + O (water)	-18
CC(CCl)C(Cl)c1nnsn1 + Cl (hydrogen chloride) = CC(CCl)Cc1nnsn1 + ClCl (chlorine)	113
CC(Cc1nnsn1)C(Cl)Cl + Cl (hydrogen chloride) = CC(CCl)Cc1nnsn1 + ClCl (chlorine)	113
CN=C(CC(N)=O)CC(C)(C)C = CN=C(CC#N)CC(C)(C)C + O (water)	82
CN=C(CC(C)(C)C)C(Cl)C#N + Cl (hydrogen chloride) = CN=C(CC#N)CC(C)(C)C + ClCl (chlorine)	88
CC(C)C (isobutane) + CCC(CC#N)=NC = CN=C(CC#N)CC(C)(C)C + C (methane)	-17
CN=C(CC#N)CC(C)(C)CCl + Cl (hydrogen chloride) = CN=C(CC#N)CC(C)(C)C + ClCl (chlorine)	120
CC (ethane) + CCCOC(=O)C(N)c1ccccc1 = CC(C)COC(=O)C(N)c1ccccc1 + C (methane)	-17
CC(C)C (isobutane) + COC(=O)C(N)c1ccccc1 = CC(C)COC(=O)C(N)c1ccccc1 + C (methane)	-26
CC(C)COC(=O)C(N)c1ccccc1Cl + Cl (hydrogen chloride) = CC(C)COC(=O)C(N)c1ccccc1 + ClCl (chlorine)	121
CC(C)C(Cl)OC(=O)C(N)c1ccccc1 + Cl (hydrogen chloride) = CC(C)COC(=O)C(N)c1ccccc1 + ClCl (chlorine)	129
CO (methanol) + O=C(O)C1CCC1c1ccc([N+](=O)[O-])cc1 = COC(=O)C1CCC1c1ccc([N+](=O)[O-])cc1 + O (water)	-22
COC(=O)CCCCc1ccc([N+](=O)[O-])cc1 = COC(=O)C1CCC1c1ccc([N+](=O)[O-])cc1 + [H][H] (hydrogen)	134
CC1CCC1c1ccc([N+](=O)[O-])cc1 + COC=O (methyl formate) = COC(=O)C1CCC1c1ccc([N+](=O)[O-])cc1 + C (methane)	-38
COC(=O)C1CCC1c1ccc(N)cc1 + 2 O (water) = COC(=O)C1CCC1c1ccc([N+](=O)[O-])cc1 + 3 [H][H] (hydrogen)	453
ClCC1C=CC(Cl)OO1 + Cl (hydrogen chloride) = ClCC1C=CCOO1 + ClCl (chlorine)	128
OCC1C=CCOO1 + Cl (hydrogen chloride) = ClCC1C=CCOO1 + O (water)	-17
C=C1C=CCOO1 + Cl (hydrogen chloride) = ClCC1C=CCOO1	-39
ClCC1CC(Br)COO1 = ClCC1C=CCOO1 + Br (hydrogen bromide)	72
CC(CCl)O[N+](=O)[O-] + Cl (hydrogen chloride) = CC(C)O[N+](=O)[O-] + ClCl (chlorine)	110
CC(C)O (2-propanol) + O[N+](=O)[O-] (nitric acid) = CC(C)O[N+](=O)[O-] + O (water)	-26
CC(C)(Cl)O[N+](=O)[O-] + Cl (hydrogen chloride) = CC(C)O[N+](=O)[O-] + ClCl (chlorine)	114
CC (ethane) + CCO[N+](=O)[O-] (ethyl nitrate) = CC(C)O[N+](=O)[O-] + C (methane)	-27